**Conformers, computed (isolated molecules, atoms numbered as in the SMILES, hydrogens last, ±0.1 kcal/mol)**

**C=C(CN)CO/C=C/CO**

conformer  shape                                                                                     relative energy (kcal/mol)
1          C1-C2-C3-N4 126°; C2-C3-N4-H15 -52°; C1-C2-C5-O6 133°; C2-C5-O6-C7 178°; C5-O6-C7-C8 1°   0.00
2          C1-C2-C3-N4 124°; C2-C3-N4-H15 65°; C1-C2-C5-O6 145°; C2-C5-O6-C7 -74°; C5-O6-C7-C8 1°    0.05
3          C1-C2-C3-N4 7°; C2-C3-N4-H15 -172°; C1-C2-C5-O6 126°; C2-C5-O6-C7 178°; C5-O6-C7-C8 0°    0.06
4          C1-C2-C3-N4 7°; C2-C3-N4-H15 69°; C1-C2-C5-O6 125°; C2-C5-O6-C7 179°; C5-O6-C7-C8 1°      0.10
5          C1-C2-C3-N4 114°; C2-C3-N4-H15 -72°; C1-C2-C5-O6 111°; C2-C5-O6-C7 100°; C5-O6-C7-C8 -8°  0.75

**C=C(CN)CO/C=C\CO**

conformer  shape                                                                                                                        relative energy (kcal/mol)
1          C1-C2-C3-N4 130°; C2-C3-N4-H15 180°; C1-C2-C5-O6 133°; C2-C5-O6-C7 165°; C5-O6-C7-C8 -135°; hydrogen bond O10-H···N4 2.06 Å  0.00
2          C1-C2-C3-N4 118°; C2-C3-N4-H15 -73°; C1-C2-C5-O6 122°; C2-C5-O6-C7 -69°; C5-O6-C7-C8 161°                                    1.72
3          C1-C2-C3-N4 121°; C2-C3-N4-H15 172°; C1-C2-C5-O6 120°; C2-C5-O6-C7 93°; C5-O6-C7-C8 -174°                                    1.81
4          C1-C2-C3-N4 -7°; C2-C3-N4-H15 -68°; C1-C2-C5-O6 122°; C2-C5-O6-C7 -67°; C5-O6-C7-C8 162°                                     2.11
5          C1-C2-C3-N4 0°; C2-C3-N4-H15 57°; C1-C2-C5-O6 123°; C2-C5-O6-C7 172°; C5-O6-C7-C8 167°                                       2.73